# Proton affinities, calculated (gas phase, 298.15 K, ±0.02 eV)

## CC(CC(N)=O)C(F)(F)F

{"ion_formed": "CC(CC(N)=[OH+])C(F)(F)F", "atom": "O", "proton_affinity_ev": 8.917}

## COc1ccc(C2CCC=CC2S(C)(=O)=O)cc1

{"ion_formed": "COc1ccc(C2CCC=CC2S(C)(=O)=[OH+])cc1", "atom": "O", "proton_affinity_ev": 9.002}
{"ion_formed": "C[OH+]c1ccc(C2CCC=CC2S(C)(=O)=O)cc1", "atom": "O", "proton_affinity_ev": 8.282}

## C=CC=C(C(=O)CC)c1ccco1

{"ion_formed": "C=CC=C(C(=[OH+])CC)c1ccco1", "atom": "O", "proton_affinity_ev": 9.280}